**Computed conformers (isolated molecules, atoms numbered as in the SMILES, hydrogens last, machine-learned potential, ±0.1 kcal/mol)**

CN(C)CSc1ccccc1:

conformer: shape, energy above the lowest (kcal/mol)
1: C1-N2-C4-S5 65°; N2-C4-S5-C6 91°; C4-S5-C6-C7 59°, 0.00
2: C1-N2-C4-S5 -171°; N2-C4-S5-C6 80°; C4-S5-C6-C7 150°, 1.25
3: C1-N2-C4-S5 64°; N2-C4-S5-C6 178°; C4-S5-C6-C7 89°, 1.85
4: C1-N2-C4-S5 -67°; N2-C4-S5-C6 97°; C4-S5-C6-C7 -123°, 3.07
5: C1-N2-C4-S5 -77°; N2-C4-S5-C6 163°; C4-S5-C6-C7 -74°, 3.81

CN(C)C[Si](C)(C)[C@@H]1C[C@@H](SCC#CF)CS1:

1: C1-N2-C4-Si5 65°; N2-C4-Si5-C6 170°; C4-Si5-C8-C9 50°; C9-C10-S11-C12 -60°; C10-S11-C12-C13 -56°, 0.00
2: C1-N2-C4-Si5 67°; N2-C4-Si5-C6 39°; C4-Si5-C8-C9 -59°; C9-C10-S11-C12 -65°; C10-S11-C12-C13 -56°, 0.70
3: C1-N2-C4-Si5 -68°; N2-C4-Si5-C6 -39°; C4-Si5-C8-C9 165°; C9-C10-S11-C12 -174°; C10-S11-C12-C13 57°, 0.82
4: C1-N2-C4-Si5 -172°; N2-C4-Si5-C6 -80°; C4-Si5-C8-C9 34°; C9-C10-S11-C12 -61°; C10-S11-C12-C13 86°, 0.98
5: C1-N2-C4-Si5 -147°; N2-C4-Si5-C6 -58°; C4-Si5-C8-C9 173°; C9-C10-S11-C12 -172°; C10-S11-C12-C13 59°, 1.00

CN(C)C[Si](C)(C)[C@@H]1C[C@H](SCC#CF)CS1:

1: C1-N2-C4-Si5 161°; N2-C4-Si5-C6 65°; C4-Si5-C8-C9 68°; C9-C10-S11-C12 -49°; C10-S11-C12-C13 92°, 0.00
2: C1-N2-C4-Si5 70°; N2-C4-Si5-C6 -76°; C4-Si5-C8-C9 -72°; C9-C10-S11-C12 65°; C10-S11-C12-C13 58°, 0.23
3: C1-N2-C4-Si5 157°; N2-C4-Si5-C6 61°; C4-Si5-C8-C9 64°; C9-C10-S11-C12 179°; C10-S11-C12-C13 -57°, 0.37
4: C1-N2-C4-Si5 90°; N2-C4-Si5-C6 -58°; C4-Si5-C8-C9 172°; C9-C10-S11-C12 65°; C10-S11-C12-C13 56°, 0.85
5: C1-N2-C4-Si5 68°; N2-C4-Si5-C6 34°; C4-Si5-C8-C9 52°; C9-C10-S11-C12 -178°; C10-S11-C12-C13 -56°, 0.93

CN(C)C[Si](C)(C)[C@@H]1CCCCNC1:

1: C1-N2-C4-Si5 72°; N2-C4-Si5-C6 164°; C4-Si5-C8-C9 174°, 0.00
2: C1-N2-C4-Si5 166°; N2-C4-Si5-C6 -161°; C4-Si5-C8-C9 169°, 0.27
3: C1-N2-C4-Si5 -172°; N2-C4-Si5-C6 -86°; C4-Si5-C8-C9 -170°, 0.69
4: C1-N2-C4-Si5 171°; N2-C4-Si5-C6 -38°; C4-Si5-C8-C9 -67°, 0.73
5: C1-N2-C4-Si5 83°; N2-C4-Si5-C6 -62°; C4-Si5-C8-C9 57°, 1.02

CN(C)C[Si](C)(C)CC(=O)Nc1ccc(Cl)c(Cl)c1NN:

1: C1-N2-C4-Si5 84°; N2-C4-Si5-C6 168°; C4-Si5-C8-C9 -95°; Si5-C8-C9-O10 -107°; C8-C9-N11-C12 -177°; hydrogen bond N11-H···N2 1.99 Å, 0.00
2: C1-N2-C4-Si5 -178°; N2-C4-Si5-C6 70°; C4-Si5-C8-C9 -68°; Si5-C8-C9-O10 -88°; C8-C9-N11-C12 -174°; hydrogen bond N21-H···N2 2.26 Å, 0.69
3: C1-N2-C4-Si5 162°; N2-C4-Si5-C6 -54°; C4-Si5-C8-C9 73°; Si5-C8-C9-O10 90°; C8-C9-N11-C12 173°, 3.78
4: C1-N2-C4-Si5 159°; N2-C4-Si5-C6 68°; C4-Si5-C8-C9 47°; Si5-C8-C9-O10 -93°; C8-C9-N11-C12 -175°, 3.93
5: C1-N2-C4-Si5 -81°; N2-C4-Si5-C6 62°; C4-Si5-C8-C9 170°; Si5-C8-C9-O10 82°; C8-C9-N11-C12 172°, 4.69

CN(C)C[Si](C)(C)c1c(Cl)n[nH]c1Br:

1: C1-N2-C4-Si5 -171°; N2-C4-Si5-C6 160°; C4-Si5-C8-C9 -59°, 0.00
2: C1-N2-C4-Si5 174°; N2-C4-Si5-C6 93°; C4-Si5-C8-C9 127°, 0.28
3: C1-N2-C4-Si5 66°; N2-C4-Si5-C6 39°; C4-Si5-C8-C9 119°, 0.35
4: C1-N2-C4-Si5 -173°; N2-C4-Si5-C6 -91°; C4-Si5-C8-C9 54°, 0.40
5: C1-N2-C4-Si5 -151°; N2-C4-Si5-C6 67°; C4-Si5-C8-C9 64°, 0.74